# Bond strengths of COc1ccc(C(CO)CCl)cc1 (calculated, gas phase, 298.15 K, ±2 kJ/mol)

bond  radicals formed                                    bond dissociation enthalpy (kJ/mol)
C-H   COc1[c]cc(C(CO)CCl)cc1 + [H] (hydrogen atom)       474.5
C-H   COc1c[c]c(C(CO)CCl)cc1 + [H] (hydrogen atom)       467.7
O-H   COc1ccc(C(C[O])CCl)cc1 + [H] (hydrogen atom)       439.0
C-C   COc1cc[c]cc1 + OC[CH]CCl                           428.8
C-O   C[O] (methoxy radical) + OCC(CCl)c1cc[c]cc1        426.6
C-H   [CH2]Oc1ccc(C(CO)CCl)cc1 + [H] (hydrogen atom)     408.6
C-H   COc1ccc(C([CH]Cl)CO)cc1 + [H] (hydrogen atom)      408.2
C-H   COc1ccc(C([CH]O)CCl)cc1 + [H] (hydrogen atom)      396.7
C-O   [CH2]C(CCl)c1ccc(OC)cc1 + [OH] (hydroxyl radical)  396.1
C-H   COc1ccc([C](CO)CCl)cc1 + [H] (hydrogen atom)       365.3
C-Cl  [CH2]C(CO)c1ccc(OC)cc1 + [Cl] (chlorine atom)      352.2
C-C   COc1ccc([CH]CO)cc1 + [CH2]Cl                       322.1
C-C   COc1ccc([CH]CCl)cc1 + [CH2]O                       309.6
C-O   [CH3] (methyl radical) + [O]c1ccc(C(CO)CCl)cc1     271.0